Effects of one substituent, computed (isolated molecules, 298.15 K, machine-learned potential, ±0.02 eV)

Bond dissociation enthalpy

substituent: molecule | product | bond dissociation enthalpy (eV)
vinyl: C=C[SiH2]OCB(O)O | C=C[SiH]OCB(O)O + [H] | 4.027
allyl: C=CC[SiH2]OCB(O)O | C=CC[SiH]OCB(O)O + [H] | 4.004
H: OB(O)CO[SiH3] | OB(O)CO[SiH2] + [H] | 4.028
methylthio: CS[SiH2]OCB(O)O | CS[SiH]OCB(O)O + [H] | 4.013
cyano: N#C[SiH2]OCB(O)O | N#C[SiH]OCB(O)O + [H] | 4.055
silyl: OB(O)CO[SiH2][SiH3] | OB(O)CO[SiH][SiH3] + [H] | 3.887

Deprotonation enthalpy

substituent: molecule | product | deprotonation enthalpy (eV)
acetoxy: CC(=O)Oc1ccc(C(N)=O)[nH]1 | CC(=O)Oc1ccc(C(N)=O)[n-]1 | 14.623
ethynyl: C#Cc1ccc(C(N)=O)[nH]1 | C#Cc1ccc(C(N)=O)[n-]1 | 14.639
cyclopropyl: NC(=O)c1ccc(C2CC2)[nH]1 | NC(=O)c1ccc(C2CC2)[n-]1 | 14.884
phenyl: NC(=O)c1ccc(-c2ccccc2)[nH]1 | NC(=O)c1ccc(-c2ccccc2)[n-]1 | 14.643
dimethylamino: CN(C)c1ccc(C(N)=O)[nH]1 | CN(C)c1ccc(C(N)=O)[n-]1 | 14.875
vinyl: C=Cc1ccc(C(N)=O)[nH]1 | C=Cc1ccc(C(N)=O)[n-]1 | 14.778
tert-butyl: CC(C)(C)c1ccc(C(N)=O)[nH]1 | CC(C)(C)c1ccc(C(N)=O)[n-]1 | 14.897
hydroxy: NC(=O)c1ccc(O)[nH]1 | NC(=O)c1ccc(O)[n-]1 | 14.694
methylsulfonyl: CS(=O)(=O)c1ccc(C(N)=O)[nH]1 | CS(=O)(=O)c1ccc(C(N)=O)[n-]1 | 14.151
methyl: Cc1ccc(C(N)=O)[nH]1 | Cc1ccc(C(N)=O)[n-]1 | 15.000
methylthio: CSc1ccc(C(N)=O)[nH]1 | CSc1ccc(C(N)=O)[n-]1 | 14.780
carboxy: NC(=O)c1ccc(C(=O)O)[nH]1 | NC(=O)c1ccc(C(=O)O)[n-]1 | 14.514

amino: NCC(CO)C(F)(F)F | NCC(C[O-])C(F)(F)F | 15.718
2-hydroxyethyl: OCCCC(CO)C(F)(F)F | [O-]CC(CCCO)C(F)(F)F | 15.195
H: CC(CO)C(F)(F)F | CC(C[O-])C(F)(F)F | 15.897
trifluoromethoxy: OCC(COC(F)(F)F)C(F)(F)F | [O-]CC(COC(F)(F)F)C(F)(F)F | 15.459
benzyl: OCC(CCc1ccccc1)C(F)(F)F | [O-]CC(CCc1ccccc1)C(F)(F)F | 15.623
4-aminophenyl: Nc1ccc(CC(CO)C(F)(F)F)cc1 | Nc1ccc(CC(C[O-])C(F)(F)F)cc1 | 15.746